Conformers, calculated (isolated molecules, atoms numbered as in the SMILES, hydrogens last, from a machine-learned potential, ±0.4 kJ/mol)

CC(=O)C/C=C\C(=O)CCN:

conformer: shape | energy above the lowest (kJ/mol)
- 1: C1-C2-C4-C5 179°; C2-C4-C5-C6 180°; C5-C6-C7-O8 1°; C6-C7-C9-C10 177°; C7-C9-C10-N11 -66° | 0.00
- 2: C1-C2-C4-C5 -159°; C2-C4-C5-C6 57°; C5-C6-C7-O8 18°; C6-C7-C9-C10 95°; C7-C9-C10-N11 -64°; hydrogen bond N11-H···O3 2.26 Å | 1.15
- 3: C1-C2-C4-C5 -158°; C2-C4-C5-C6 69°; C5-C6-C7-O8 0°; C6-C7-C9-C10 -175°; C7-C9-C10-N11 65° | 4.29
- 4: C1-C2-C4-C5 -158°; C2-C4-C5-C6 56°; C5-C6-C7-O8 17°; C6-C7-C9-C10 124°; C7-C9-C10-N11 -63°; hydrogen bond N11-H···O3 2.29 Å | 4.86
- 5: C1-C2-C4-C5 92°; C2-C4-C5-C6 -106°; C5-C6-C7-O8 17°; C6-C7-C9-C10 176°; C7-C9-C10-N11 -65° | 6.15

CC(=O)C/C=C/C(=O)CCc1ccccc1:

- 1: C1-C2-C4-C5 -172°; C2-C4-C5-C6 131°; C5-C6-C7-O8 178°; C6-C7-C9-C10 -167°; C7-C9-C10-C11 75° | 0.00
- 2: C1-C2-C4-C5 -169°; C2-C4-C5-C6 129°; C5-C6-C7-O8 179°; C6-C7-C9-C10 179°; C7-C9-C10-C11 178° | 0.13
- 3: C1-C2-C4-C5 94°; C2-C4-C5-C6 -118°; C5-C6-C7-O8 169°; C6-C7-C9-C10 104°; C7-C9-C10-C11 -66° | 0.30
- 4: C1-C2-C4-C5 101°; C2-C4-C5-C6 -118°; C5-C6-C7-O8 -179°; C6-C7-C9-C10 163°; C7-C9-C10-C11 -74° | 2.17
- 5: C1-C2-C4-C5 104°; C2-C4-C5-C6 -119°; C5-C6-C7-O8 -180°; C6-C7-C9-C10 179°; C7-C9-C10-C11 -179° | 2.38

CC(=O)C/C=C\C(=O)CCc1ccccc1:

- 1: C1-C2-C4-C5 -175°; C2-C4-C5-C6 130°; C5-C6-C7-O8 36°; C6-C7-C9-C10 59°; C7-C9-C10-C11 54° | 0.00
- 2: C1-C2-C4-C5 -180°; C2-C4-C5-C6 177°; C5-C6-C7-O8 2°; C6-C7-C9-C10 179°; C7-C9-C10-C11 -180° | 3.02
- 3: C1-C2-C4-C5 173°; C2-C4-C5-C6 -165°; C5-C6-C7-O8 -14°; C6-C7-C9-C10 -162°; C7-C9-C10-C11 70° | 3.08
- 4: C1-C2-C4-C5 -168°; C2-C4-C5-C6 147°; C5-C6-C7-O8 27°; C6-C7-C9-C10 109°; C7-C9-C10-C11 -56° | 3.72
- 5: C1-C2-C4-C5 169°; C2-C4-C5-C6 -151°; C5-C6-C7-O8 -28°; C6-C7-C9-C10 -116°; C7-C9-C10-C11 56° | 4.01

CC(=O)C/C=C\C(=O)CCl:

- 1: C1-C2-C4-C5 -176°; C2-C4-C5-C6 178°; C5-C6-C7-O8 2°; C6-C7-C9-Cl10 52° | 0.00
- 2: C1-C2-C4-C5 -158°; C2-C4-C5-C6 71°; C5-C6-C7-O8 -3°; C6-C7-C9-Cl10 -55° | 0.59
- 3: C1-C2-C4-C5 -159°; C2-C4-C5-C6 68°; C5-C6-C7-O8 1°; C6-C7-C9-Cl10 -50° | 0.81
- 4: C1-C2-C4-C5 -88°; C2-C4-C5-C6 104°; C5-C6-C7-O8 -14°; C6-C7-C9-Cl10 60° | 3.48

CC(=O)C/C=C/C(=O)CF:

- 1: C1-C2-C4-C5 180°; C2-C4-C5-C6 128°; C5-C6-C7-O8 -4°; C6-C7-C9-F10 0° | 0.00
- 2: C1-C2-C4-C5 81°; C2-C4-C5-C6 -115°; C5-C6-C7-O8 -2°; C6-C7-C9-F10 3° | 0.66
- 3: C1-C2-C4-C5 74°; C2-C4-C5-C6 111°; C5-C6-C7-O8 -1°; C6-C7-C9-F10 4° | 1.70
- 4: C1-C2-C4-C5 176°; C2-C4-C5-C6 -127°; C5-C6-C7-O8 -168°; C6-C7-C9-F10 45° | 2.35
- 5: C1-C2-C4-C5 84°; C2-C4-C5-C6 13°; C5-C6-C7-O8 0°; C6-C7-C9-F10 -10° | 3.16

CC(=O)NCC(=O)/C=C/CC(F)(F)F:

- 1: C1-C2-N4-C5 179°; C2-N4-C5-C6 -176°; N4-C5-C6-O7 0°; C5-C6-C8-C9 177°; C8-C9-C10-C11 120° | 0.00
- 2: C1-C2-N4-C5 176°; C2-N4-C5-C6 -168°; N4-C5-C6-O7 -2°; C5-C6-C8-C9 1°; C8-C9-C10-C11 -118° | 0.06
- 3: C1-C2-N4-C5 180°; C2-N4-C5-C6 179°; N4-C5-C6-O7 1°; C5-C6-C8-C9 -180°; C8-C9-C10-C11 2° | 2.82
- 4: C1-C2-N4-C5 180°; C2-N4-C5-C6 -178°; N4-C5-C6-O7 0°; C5-C6-C8-C9 0°; C8-C9-C10-C11 0° | 5.10
- 5: C1-C2-N4-C5 -178°; C2-N4-C5-C6 -111°; N4-C5-C6-O7 -96°; C5-C6-C8-C9 2°; C8-C9-C10-C11 -120° | 5.78